# Computed geometry (gas phase, Å, at the energy minimum)

## c1ccc(N[C@@H]2CC[C@@H]3CCN[C@@H]4NC[C@@]34C2)cc1, C16H23N3

Rotational constants (GHz): 0.919, 0.185, 0.177

42
c1ccc(N[C@@H]2CC[C@@H]3CCN[C@@H]4NC[C@@]34C2)cc1
H -3.96 -0.74 -0.10
C 0.56 0.18 -0.02
H 5.79 1.16 -2.41
H 1.35 0.60 1.95
N -3.00 -0.27 -1.92
H 3.94 -0.44 -2.15
H -3.22 1.46 -0.62
H -2.80 -3.75 1.09
C 2.86 0.76 -0.73
H -0.32 -1.74 -0.38
C 0.55 0.00 1.50
H -2.26 -1.96 2.78
H -0.51 -0.62 -1.73
H -2.90 0.13 1.73
H -1.01 -2.26 1.60
H -0.94 1.47 1.97
C -0.53 -0.69 -0.64
H 5.81 3.28 -1.12
H 0.79 -1.04 1.71
H 3.92 3.78 0.41
N -3.03 -2.47 -0.56
H 1.77 -0.79 -1.39
H -0.82 0.19 3.16
H 0.33 1.23 -0.26
C 3.93 0.49 -1.59
H -1.71 1.48 -1.59
H -3.89 -0.07 -2.35
H -2.18 -2.82 -0.98
C -1.90 -0.25 -0.12
C -3.08 -1.04 -0.68
C 4.99 2.58 -1.01
H 2.07 2.21 0.66
C -1.96 -0.32 1.40
C -0.80 0.39 2.09
N 1.84 -0.18 -0.60
C 2.87 1.97 -0.01
H -4.02 -2.49 1.26
C 3.93 2.86 -0.16
C -3.01 -2.69 0.90
C 4.98 1.39 -1.73
C -2.44 0.85 -1.08
C -2.01 -1.84 1.73

## c1ccc(N[C@@H]2CC[C@@H]3CCN[C@@H]4NC[C@]34C2)cc1, C16H23N3

Rotational constants (GHz): 0.826, 0.220, 0.200

42
c1ccc(N[C@@H]2CC[C@@H]3CCN[C@@H]4NC[C@]34C2)cc1
C -1.98 1.13 -0.42
H -1.95 1.52 -2.55
H 5.41 -3.34 0.30
C 0.07 1.17 1.26
H -0.22 -1.47 1.01
C -0.21 -1.15 -1.14
C 3.26 -3.24 0.33
H -1.52 3.23 -0.38
C 2.12 -2.54 -0.06
H -3.21 2.87 -0.62
H -3.41 3.45 1.62
C -1.07 -0.42 -2.18
H 1.32 -0.03 -1.98
H -0.38 1.59 -1.77
H -2.20 -0.39 2.46
H -2.03 -0.94 -2.25
H 5.63 -1.23 -1.00
C 3.52 -0.90 -1.11
C 4.65 -1.60 -0.73
H 1.15 -2.93 0.21
H -0.18 -2.21 -1.41
C -1.80 0.54 2.05
H -0.59 -0.49 -3.16
H -0.53 1.70 3.25
C 4.53 -2.79 -0.00
H 3.62 0.02 -1.67
C -1.32 1.04 -1.79
H -1.79 -1.57 0.23
C -2.33 2.57 -0.06
H 0.13 2.22 0.97
N 1.14 -0.60 -1.18
C 2.24 -1.36 -0.79
H 1.03 0.70 1.10
N -0.50 0.92 2.61
C -2.57 2.77 1.46
H -1.70 3.24 1.91
H -3.73 1.15 1.96
C -1.15 0.43 0.64
H -2.92 0.56 -0.48
H 3.14 -4.16 0.89
N -2.83 1.54 2.21
C -0.85 -1.01 0.25